## Electron affinities of radicals, computed (gas phase, 298.15 K, ±2 kJ/mol)

radical: anion | electron affinity (kJ/mol)
COC[N]C(=O)C(N)NC(C)=O: COC[N-]C(=O)C(N)NC(C)=O | 336
COCNC(=O)[C](N)NC(C)=O: COCNC(=O)[C-](N)NC(C)=O | 135
COCNC(=O)C([NH])NC(C)=O: COCNC(=O)C([NH-])NC(C)=O | 195
COCNC(=O)C(N)[N]C(C)=O: COCNC(=O)C(N)[N-]C(C)=O | 330
[CH2]C(=O)NC(N)C(=O)NCOC: [CH2-]C(=O)NC(N)C(=O)NCOC | 205
[CH2]C(=O)SCS(C)(=O)=O: [CH2-]C(=O)SCS(C)(=O)=O | 279
CC(=O)S[CH]S(C)(=O)=O: CC(=O)S[CH-]S(C)(=O)=O | 250
[CH2]S(=O)(=O)CSC(C)=O: [CH2-]S(=O)(=O)CSC(C)=O | 239
O=C1OC(C2CC2)C[C]1Br: O=C1OC(C2CC2)C[C-]1Br | 199
[O]Cc1ccc2c[nH]nc2c1: [O-]Cc1ccc2c[nH]nc2c1 | 206
OCc1ccc2c(c1)=N[N]C=2: OCc1ccc2c[n-]nc2c1 | 290
C=C(COC=C[CH]C(=O)O)NC(C)=O: C=C(COC=C[CH-]C(=O)O)NC(C)=O | 218
C=C(COC=CCC([O])=O)NC(C)=O: C=C(COC=CCC(=O)[O-])NC(C)=O | 401
C=C(COC=CCC(=O)O)[N]C(C)=O: C=C(COC=CCC(=O)O)[N-]C(C)=O | 306
[CH2]C(=O)NC(=C)COC=CCC(=O)O: C=C(COC=CCC(=O)O)NC([CH2-])=O | 175
N#C[CH]OCOCc1ccc([N+](=O)[O-])cc1: N#C[CH-]OCOCc1ccc([N+](=O)[O-])cc1 | 179
[NH]C(=O)NC(=S)Nc1ccc([N+](=O)[O-])cc1: [NH-]C(=O)NC(=S)Nc1ccc([N+](=O)[O-])cc1 | 415
NC(=O)[N]C(=S)Nc1ccc([N+](=O)[O-])cc1: NC(=O)[N-]C(=S)Nc1ccc([N+](=O)[O-])cc1 | 364
NC(=O)NC(=S)[N]c1ccc([N+](=O)[O-])cc1: NC(=O)NC(=S)[N-]c1ccc([N+](=O)[O-])cc1 | 384
[NH]CCC=Cc1cccc(-c2ccccc2)c1: [NH-]CCC=Cc1cccc(-c2ccccc2)c1 | 124
[O]Nc1cnoc1: [O-]Nc1cnoc1 | 105
O[N]c1cnoc1: O[N-]c1cnoc1 | 114